Geometry, computed (isolated molecules, Å, at the energy minimum):

35
C12H17N3O2S
H 0.4048 -2.1032 -0.2730
C -0.4973 -1.5575 1.6143
H -1.6090 -0.5729 3.1848
H -2.4234 -1.4023 -0.4341
H 1.6706 -0.1854 1.5125
N 5.9439 0.8088 -0.0904
H -2.0438 0.4814 -2.7957
H -2.3321 2.6683 0.2640
H 0.1663 -2.1282 2.2666
C -2.6449 0.0559 -1.9864
H -3.7956 0.7582 -0.3115
H -1.4145 -1.7218 -1.8402
S 4.2464 0.5553 1.6793
C -1.0804 0.9436 0.3440
H -3.4831 -0.4638 -2.4521
C -0.6150 -0.2270 -0.5230
O -1.8106 0.4745 1.4754
C 2.5199 -0.6166 -0.2926
C -1.7947 -0.9295 -1.1921
H -0.1592 0.3022 2.6904
C 0.2207 -1.2041 0.3155
C -0.9982 -0.3089 2.3241
H -1.3528 -2.1903 1.3823
H -1.3715 2.3893 -1.1856
N 1.5309 -0.6435 0.6291
H 0.0355 0.1704 -1.3079
C 4.8710 0.2284 -0.6930
H -3.7429 1.8897 -1.6545
N 5.7781 1.0490 1.1614
C -1.9787 1.8972 -0.4209
H 4.9002 -0.0202 -1.7404
C 3.8046 0.0047 0.1399
H -0.2004 1.4919 0.7109
O 2.4024 -1.0703 -1.4174
C -3.1471 1.1767 -1.0839

Structure: O=C(N[C@H]1CCO[C@@H]2CCCC[C@@H]21)c1cnns1

52
C18H31NO2
H 2.3437 2.5561 -3.2159
C -2.4668 0.4901 3.8013
H -0.6035 0.9803 0.2084
H -1.9766 1.5191 1.1368
H 2.1507 0.3539 -0.4854
C 1.3302 -0.8619 -2.0488
O -1.0512 -0.5048 -2.0266
C 1.0587 0.2467 -4.3897
H -1.2875 1.3980 5.3283
H -0.3229 -0.6789 2.3475
C 3.2453 0.8658 -2.2763
H 0.8758 1.2817 2.1967
C -1.1315 1.0328 4.3118
H -1.3923 2.9321 3.3723
H -3.6251 -2.6030 1.7135
H 1.2263 1.2562 -1.6611
C -0.0595 1.8411 2.0917
H -0.6265 -3.1492 1.7547
H 3.0740 0.2888 -5.1090
H 0.3344 0.8925 -3.8903
H 2.2117 -1.4891 -3.9031
C 1.2777 -1.0278 -3.5725
H 1.9207 -1.6884 -1.6411
H -3.0805 1.3390 3.4917
C -2.4163 -0.5219 2.6587
H 0.2092 2.6918 4.0330
C -2.6793 -2.8051 2.2332
H 3.9304 2.1668 -3.8435
N -0.1190 -1.4672 -0.1991
O -2.4748 -1.8245 3.2315
H -2.1313 -1.1881 -0.0336
H -3.0056 -0.0027 4.6107
H -0.3927 0.2317 4.3895
C 2.3526 1.0002 -4.6944
H 0.7440 -1.7653 0.2226
C -1.5358 -2.8323 1.2354
H 2.1623 1.7349 -5.4796
C -1.1980 -0.4047 1.7462
H -1.7392 -3.5567 0.4452
C -1.0062 1.0197 1.2205
C -1.3071 -1.4518 0.6320
H -2.7708 -3.7583 2.7499
H -3.3163 -0.3901 2.0380
C 2.9884 1.7235 -3.5133
C -0.0650 -0.9357 -1.4500
H 0.6047 -0.0381 -5.3404
H 3.8587 1.4451 -1.5840
C 1.9604 0.4524 -1.5566
C -0.5899 2.1953 3.4782
H 0.4835 -1.7399 -3.7973
H 3.8330 -0.0182 -2.5412
H 0.1949 2.7684 1.5735

Structure: O=C(N[C@H]1CCO[C@H]2CCCCC[C@H]12)C1CCCCCC1

52
C18H31NO2
C -3.1259 -0.5833 -2.1608
H 1.8195 1.8623 0.7101
H -3.5886 -0.2566 -1.2237
C 2.0679 1.5529 3.3977
O 1.0015 1.3259 -1.6071
C 3.6026 -1.5307 2.1784
H 0.4787 2.7466 2.5720
H 2.4222 -4.2169 1.6126
H 3.5705 0.5297 1.6151
H -1.1513 -0.4304 -3.0619
H 2.3057 -2.0946 3.7768
H 4.5440 -1.3212 2.6880
C -1.4033 1.2573 -1.7265
H -0.3521 -1.0221 1.0734
C 0.5917 -1.2699 1.5637
H -1.5993 3.2378 -2.5049
C 2.8361 -2.5939 2.9662
H 3.8558 -1.8921 1.1781
H 2.8355 2.2339 3.0074
H -3.5820 -0.5012 -4.2555
H 1.5451 -2.5962 0.1847
H 1.2101 -3.9708 2.8448
C 1.6225 -0.2111 1.1675
N -0.1293 1.3616 0.3457
C 0.7953 1.7019 2.5801
H -2.1862 1.5373 -1.0144
H -1.0309 1.2913 0.7823
C 1.8650 -3.4441 2.1472
H -1.1619 -0.8529 -1.3668
H -4.0900 2.0217 -2.6171
H -4.9654 -0.2925 -3.2045
C -2.4275 1.9400 -4.0078
H -0.0006 1.1101 3.0396
O 2.5532 0.2262 3.3707
H -2.0290 1.1677 -4.6706
H 1.8959 1.7951 4.4443
H -0.4122 2.2499 -3.3311
H 3.5515 -3.2649 3.4442
C -3.9168 -0.0155 -3.3341
C -0.0645 1.3358 -1.0119
H -3.2162 -1.6715 -2.1818
H 0.1189 -3.2749 0.9193
C 1.0082 -2.6791 1.1328
H -4.5517 1.7840 -4.2859
C -1.6442 -0.2139 -2.1116
C -3.8134 1.4950 -3.5360
H 0.4045 -1.2398 2.6399
C 2.8722 -0.2016 2.0483
C 1.0595 1.2214 1.1637
H -2.5184 2.8384 -4.6203
H 1.9421 -0.4186 0.1422
C -1.4148 2.2368 -2.9027

Structure: O=C(N[C@H]1CCO[C@H]2CCCCC[C@@H]12)C1CCCCCC1

52
C18H31NO2
C 3.0405 -0.2570 0.4919
C -0.6413 2.2937 -2.0409
H 3.8934 -0.9301 2.9709
C 4.2172 -2.9337 2.2083
H -0.8570 3.2754 -0.1598
H 4.7690 -1.4892 0.1216
C -3.0419 2.5374 -2.9767
C -0.7733 2.2450 -0.5185
C -1.6880 3.1989 -2.6922
H 2.1586 -3.0150 2.8198
H -1.6165 -0.4460 -0.9423
H -3.0306 2.1192 -3.9848
H -0.6593 1.2869 -2.4639
H 1.6130 -0.9869 1.9324
H 5.1197 0.0685 0.8175
H -3.5162 2.8209 -0.4004
H 5.5576 -1.3256 2.6138
H -0.4119 -0.4105 1.7276
C 4.4280 -0.7734 0.8734
H -5.0269 -0.6827 0.8118
C -3.3068 1.7572 -0.5349
H -2.8358 -0.4860 1.8520
H 2.7299 -2.8359 -0.1790
H -2.8741 0.5181 -2.2660
C 2.1221 -2.6633 0.7115
C 1.8618 -1.1576 0.8800
H -4.3165 -0.6846 -0.8031
H -1.8329 4.0645 -2.0404
C -3.4436 1.4151 -2.0216
H 2.6853 -4.3816 1.8653
H 0.1514 1.8522 -0.0924
N -0.4609 -0.4437 0.7244
H -3.8191 3.3044 -2.9736
H 2.8805 0.7220 0.9516
C 4.5362 -1.4401 2.2464
C 2.7590 -3.2952 1.9481
O 0.6973 -0.7920 -1.1877
C -2.8685 -0.7547 0.7916
C 0.6608 -0.7738 0.0335
H -1.2983 3.5966 -3.6300
H -2.7755 -1.8395 0.7161
C -4.1993 -0.3021 0.2168
C -1.7053 -0.0754 0.0786
H 0.3499 2.6906 -2.2660
H -2.0119 1.7355 1.1308
O -4.3220 1.1076 0.2355
H 4.8392 -3.3886 1.4317
H 3.0021 -0.1077 -0.5879
H 4.5194 -3.3928 3.1520
C -1.9325 1.4441 0.0763
H -4.4933 1.1734 -2.1987
H 1.1677 -3.1623 0.5295

Structure: O=C(N[C@H]1CCO[C@@H]2CCCCC[C@@H]21)C1CCCCCC1